**Conformers of CS[C@H]1NC[C@H]2[C@@H](CN)CCCC[C@]2(F)N1 (computed, isolated molecules, atoms numbered as in the SMILES, hydrogens last, machine-learned potential, ±0.4 kJ/mol)**

conformer: shape | relative energy (kJ/mol)
1: C1-S2-C3-N4 76°; C6-C7-C8-N9 79°; C7-C8-N9-H28 165°; S2 on C3 axial; C7 on C6 equatorial; C13 on C14 equatorial; F15 on C14 axial | 0.0
2: C1-S2-C3-N4 -59°; C6-C7-C8-N9 -168°; C7-C8-N9-H28 -61° | 21.2
3: C1-S2-C3-N4 -60°; C6-C7-C8-N9 -165°; C7-C8-N9-H28 -64° | 21.4
4: C1-S2-C3-N4 -56°; C6-C7-C8-N9 -57°; C7-C8-N9-H28 85° | 24.4
5: C1-S2-C3-N4 -59°; C6-C7-C8-N9 -169°; C7-C8-N9-H28 58° | 27.1